Heats of reaction, computed (isolated molecules, 298.15 K, ±0.5 to 1.1 kcal/mol)

| reaction | heat of reaction (kcal/mol) | ΔG (kcal/mol) |
| --- | --- | --- |
| CC(=O)c1nc2ccc(C(F)(F)F)cc2[nH]1 + hydroxylamine (NO) = CC(=NO)c1nc2ccc(C(F)(F)F)cc2[nH]1 + water (O) | -12.1 | -10.4 |
| CC(=O)c1nc2ccc(C(F)(F)F)cc2[nH]1 + hydrogen cyanide (C#N) = CC(O)(C#N)c1nc2ccc(C(F)(F)F)cc2[nH]1 | -6.1 | 5.8 |
| CC(=O)c1nc2ccc(C(F)(F)F)cc2[nH]1 + nitric acid (O[N+](=O)[O-]) = CC(=O)c1nc2cc([N+](=O)[O-])c(C(F)(F)F)cc2[nH]1 + water (O) | -21.4 | -19.7 |
| CC(=O)c1nc2ccc(C(F)(F)F)cc2[nH]1 + chlorine (ClCl) = CC(=O)c1nc2c(Cl)cc(C(F)(F)F)cc2[nH]1 + hydrogen chloride (Cl) | -27.3 | -26.8 |
| CC(=O)c1nc2ccc(C(F)(F)F)cc2[nH]1 + water (O) = CC(O)(O)c1nc2ccc(C(F)(F)F)cc2[nH]1 | -3.1 | 9.0 |
| CC(=O)c1nc2ccc(C(F)(F)F)cc2[nH]1 + chlorine (ClCl) = CC(=O)c1nc2ccc(C(F)(F)F)c(Cl)c2[nH]1 + hydrogen chloride (Cl) | -25.9 | -25.2 |
| CC(=O)c1nc2ccc(C(F)(F)F)cc2[nH]1 + hydrogen ([H][H]) = CC(O)c1nc2ccc(C(F)(F)F)cc2[nH]1 | -12.9 | -3.8 |
| CC(=O)c1nc2ccc(C(F)(F)F)cc2[nH]1 + chlorine (ClCl) = O=C(CCl)c1nc2ccc(C(F)(F)F)cc2[nH]1 + hydrogen chloride (Cl) | -23.3 | -22.3 |
| N#CCC1NC1O = N#CCC1NC1=O + hydrogen ([H][H]) | 23.9 | 15.8 |
| N#CCC1NC1O + methane (C) = hydrogen cyanide (C#N) + CCC1NC1O | 9.0 | 9.2 |
| N#CCC1NC1O + chlorine (ClCl) = N#CCC1(Cl)NC1O + hydrogen chloride (Cl) | -29.3 | -28.1 |
| N#CCC1NC1O = N#CCC1=CN1 + water (O) | 52.3 | 40.9 |
| N#CCC1NC1O + chlorine (ClCl) = N#CC(Cl)C1NC1O + hydrogen chloride (Cl) | -23.5 | -22.6 |
| N#CCC1NC1O + water (O) = NC(=O)CC1NC1O | -19.7 | -7.2 |
| N#CCC1NC1O + methane (C) = acetonitrile (CC#N) + CC1NC1O | 0.9 | 0.4 |
| CC(C)(C)c1cccc(S(=O)(=O)NCBr)c1 + nitric acid (O[N+](=O)[O-]) = CC(C)(C)c1cc([N+](=O)[O-])cc(S(=O)(=O)NCBr)c1 + water (O) | -29.2 | -27.6 |
| CC(C)(C)c1cccc(S(=O)(=O)NCBr)c1 + hydrogen chloride (Cl) = CC(C)(C)c1cccc(S(=O)(=O)NCCl)c1 + hydrogen bromide (Br) | 2.2 | 1.9 |
| CC(C)(C)c1cccc(S(=O)(=O)NCBr)c1 + chlorine (ClCl) = CC(C)(CCl)c1cccc(S(=O)(=O)NCBr)c1 + hydrogen chloride (Cl) | -25.0 | -24.5 |
| CC(C)(C)c1cccc(S(=O)(=O)NCBr)c1 + chlorine (ClCl) = CC(C)(C)c1cccc(S(=O)(=O)NCBr)c1Cl + hydrogen chloride (Cl) | -22.0 | -20.8 |
| CC(C)(C)c1cccc(S(=O)(=O)NCBr)c1 + nitric acid (O[N+](=O)[O-]) = CC(C)(C)c1ccc([N+](=O)[O-])c(S(=O)(=O)NCBr)c1 + water (O) | -25.8 | -23.8 |
| CC(C)(C)c1cccc(S(=O)(=O)NCBr)c1 + methane (C) = ethane (CC) + CC(C)c1cccc(S(=O)(=O)NCBr)c1 | 7.1 | 5.0 |
| CC(C)(C)c1cccc(S(=O)(=O)NCBr)c1 + ammonia (N) = CC(C)(C)c1cccc(S(=O)(=O)NCN)c1 + hydrogen bromide (Br) | 3.9 | 3.7 |
| CC(C)(C)c1cccc(S(=O)(=O)NCBr)c1 + chlorine (ClCl) = CC(C)(C)c1cccc(S(=O)(=O)NC(Cl)Br)c1 + hydrogen chloride (Cl) | -24.0 | -23.2 |
| Nc1ncccc1[N+](=O)[O-] + nitric acid (O[N+](=O)[O-]) = Nc1nc([N+](=O)[O-])ccc1[N+](=O)[O-] + water (O) | -26.8 | -25.3 |
| Nc1ncccc1[N+](=O)[O-] + chlorine (ClCl) = Nc1ncc(Cl)cc1[N+](=O)[O-] + hydrogen chloride (Cl) | -26.7 | -26.3 |
| Nc1ncccc1[N+](=O)[O-] + 3 hydrogen ([H][H]) = Nc1cccnc1N + 2 water (O) | -108.5 | -104.8 |
| Nc1ncccc1[N+](=O)[O-] + nitric acid (O[N+](=O)[O-]) = Nc1nccc([N+](=O)[O-])c1[N+](=O)[O-] + water (O) | -17.7 | -16.0 |
| Nc1ncccc1[N+](=O)[O-] + chlorine (ClCl) = Nc1nc(Cl)ccc1[N+](=O)[O-] + hydrogen chloride (Cl) | -30.6 | -30.0 |
| Fc1nc(N=Cc2nnns2)nc2c1COCC2 + chlorine (ClCl) = Fc1nc(N=Cc2nnns2)nc2c1COCC2Cl + hydrogen chloride (Cl) | -26.4 | -25.6 |
| Fc1nc(N=Cc2nnns2)nc2c1COCC2 + hydrogen ([H][H]) = Fc1nc(NCc2nnns2)nc2c1COCC2 | -32.5 | -23.3 |
| Fc1nc(N=Cc2nnns2)nc2c1COCC2 + methane (C) = C=Nc1nc(F)c2c(n1)CCOC2 + Cc1nnns1 | 6.9 | 3.6 |
| Fc1nc(N=Cc2nnns2)nc2c1COCC2 + chlorine (ClCl) = Fc1nc(N=Cc2nnns2)nc2c1COC(Cl)C2 + hydrogen chloride (Cl) | -32.6 | -31.7 |
| O=C1OCCC1Oc1ccccc1 + nitric acid (O[N+](=O)[O-]) = O=C1OCCC1Oc1cccc([N+](=O)[O-])c1 + water (O) | -30.3 | -28.7 |
| O=C1OCCC1Oc1ccccc1 + nitric acid (O[N+](=O)[O-]) = O=C1OCCC1Oc1ccc([N+](=O)[O-])cc1 + water (O) | -31.1 | -29.5 |
| O=C1OCCC1Oc1ccccc1 + chlorine (ClCl) = O=C1OCCC1Oc1cccc(Cl)c1 + hydrogen chloride (Cl) | -29.3 | -28.7 |
| O=C1OCCC1Oc1ccccc1 + chlorine (ClCl) = O=C1OC(Cl)CC1Oc1ccccc1 + hydrogen chloride (Cl) | -30.6 | -29.9 |
| O=C1OCCC1Oc1ccccc1 + chlorine (ClCl) = O=C1OCCC1(Cl)Oc1ccccc1 + hydrogen chloride (Cl) | -28.2 | -27.3 |
| O=C1OCCC1Oc1ccccc1 + chlorine (ClCl) = O=C1OCCC1Oc1ccccc1Cl + hydrogen chloride (Cl) | -27.7 | -27.2 |
| CP(C)C(O)(O)CCO = C=CC(O)(O)P(C)C + water (O) | 10.3 | -0.9 |
| CP(C)C(O)(O)CCO + methane (C) = CCC(O)(O)P(C)C + methanol (CO) | 8.4 | 5.7 |
| CP(C)C(O)(O)CCO + methane (C) = 1-propanol (CCCO) + CP(C)C(O)O | 9.6 | 6.3 |
| CP(C)C(O)(O)CCO = CP(C)C(O)(O)CC=O + hydrogen ([H][H]) | 18.4 | 9.4 |
| CP(C)C(O)(O)CCO + chlorine (ClCl) = CP(C)C(O)(O)CC(O)Cl + hydrogen chloride (Cl) | -33.9 | -32.7 |
| CP(C)C(O)(O)CCO + chlorine (ClCl) = CP(C)C(O)(O)C(Cl)CO + hydrogen chloride (Cl) | -28.5 | -27.3 |
| CP(C)C(O)(O)CCO = CP(C)C(O)=CCO + water (O) | 13.3 | 1.1 |
| C=COCCC(=O)O + water (O) = O=C(O)CCOCCO | -7.2 | 4.9 |
| C=COCCC(=O)O + hydrogen bromide (Br) = CC(Br)OCCC(=O)O | -19.6 | -8.7 |
| C=COCCC(=O)O + methylamine (CN) = C=COCCC(=O)NC + water (O) | -7.1 | -6.2 |
| C=COCCC(=O)O + hydrogen bromide (Br) = O=C(O)CCOCCBr | -12.4 | -1.7 |
| C=COCCC(=O)O + methane (C) = C=COCCC + formic acid (O=CO) | 9.1 | 7.4 |
| C=COCCC(=O)O + 1,3-butadiene (C=CC=C) = O=C(O)CCOC1CC=CCC1 | -37.6 | -22.6 |
| C=COCCC(=O)O + chlorine (ClCl) = C=COCC(Cl)C(=O)O + hydrogen chloride (Cl) | -24.2 | -23.6 |
| C=COCCC(=O)O = C=COCC + carbon dioxide (O=C=O) | -7.5 | -17.8 |
| COC1CC(Br)OC1=O + hydrogen chloride (Cl) = COC1CC(Cl)OC1=O + hydrogen bromide (Br) | 1.2 | 1.1 |
| COC1CC(Br)OC1=O + chlorine (ClCl) = COC1C(=O)OC(Br)C1Cl + hydrogen chloride (Cl) | -25.0 | -24.3 |
| COC1CC(Br)OC1=O + chlorine (ClCl) = O=C1OC(Br)CC1OCCl + hydrogen chloride (Cl) | -31.7 | -30.9 |
| COC1CC(Br)OC1=O + ammonia (N) = COC1CC(N)OC1=O + hydrogen bromide (Br) | -4.1 | -3.2 |
| COC1CC(Br)OC1=O = COC1C=COC1=O + hydrogen bromide (Br) | 18.5 | 7.6 |
| CC(O[N+](=O)[O-])C1CC1 + hydrogen ([H][H]) = CC(C)C(C)O[N+](=O)[O-] | -37.2 | -29.1 |
| CC(O[N+](=O)[O-])C1CC1 + hydrogen ([H][H]) = CCCC(C)O[N+](=O)[O-] | -36.3 | -28.6 |
| CC(O[N+](=O)[O-])C1CC1 + water (O) = CC(O)C1CC1 + nitric acid (O[N+](=O)[O-]) | 5.4 | 4.1 |
| CC(O[N+](=O)[O-])C1CC1 + methane (C) = methylcyclopropane (CC1CC1) + ethyl nitrate (CCO[N+](=O)[O-]) | 6.4 | 4.2 |
| CC(O[N+](=O)[O-])C1CC1 + chlorine (ClCl) = CC(O[N+](=O)[O-])C1(Cl)CC1 + hydrogen chloride (Cl) | -28.0 | -27.0 |
| CC(O[N+](=O)[O-])C1CC1 + chlorine (ClCl) = CC(O[N+](=O)[O-])C1CC1Cl + hydrogen chloride (Cl) | -27.0 | -26.3 |
| O=Cc1cc(CO)ccn1 + water (O) = OCc1ccnc(C(O)O)c1 | -6.0 | 5.4 |
| O=Cc1cc(CO)ccn1 + chlorine (ClCl) = O=Cc1cc(CO)cc(Cl)n1 + hydrogen chloride (Cl) | -30.3 | -29.9 |
| O=Cc1cc(CO)ccn1 + methanol (CO) = COC(O)c1cc(CO)ccn1 | -10.9 | 1.9 |
| O=Cc1cc(CO)ccn1 + methylamine (CN) = CN=Cc1cc(CO)ccn1 + water (O) | -6.3 | -5.0 |
| O=Cc1cc(CO)ccn1 + hydrogen cyanide (C#N) = N#CC(O)c1cc(CO)ccn1 | -12.5 | -1.3 |
| O=Cc1cc(CO)ccn1 + nitric acid (O[N+](=O)[O-]) = O=Cc1cc(CO)c([N+](=O)[O-])cn1 + water (O) | -25.8 | -23.7 |
| O=Cc1cc(CO)ccn1 + methane (C) = methanol (CO) + Cc1ccnc(C=O)c1 | 3.9 | 1.5 |
| O=Cc1cc(CO)ccn1 + methane (C) = formaldehyde (C=O) + Cc1cc(CO)ccn1 | 10.8 | 8.8 |
| CC(=O)Nc1cc(OC(=O)C2CCCOC2)cnn1 + methane (C) = CC(=O)Nc1cc(OC=O)cnn1 + CC1CCCOC1 | 9.3 | 6.6 |
| CC(=O)Nc1cc(OC(=O)C2CCCOC2)cnn1 + chlorine (ClCl) = CC(=O)Nc1cc(OC(=O)C2CCCOC2)c(Cl)nn1 + hydrogen chloride (Cl) | -28.6 | -27.7 |
| CC(=O)Nc1cc(OC(=O)C2CCCOC2)cnn1 + chlorine (ClCl) = CC(=O)Nc1cc(OC(=O)C2CCCOC2Cl)cnn1 + hydrogen chloride (Cl) | -34.0 | -32.9 |
| CC(=O)Nc1cc(OC(=O)C2CCCOC2)cnn1 + water (O) = CC(=O)Nc1cc(O)cnn1 + O=C(O)C1CCCOC1 | -4.2 | -6.2 |
| CC(=O)Nc1cc(OC(=O)C2CCCOC2)cnn1 + nitric acid (O[N+](=O)[O-]) = CC(=O)Nc1cc(OC(=O)C2CCCOC2)c([N+](=O)[O-])nn1 + water (O) | -23.6 | -21.6 |
| CC(=O)Nc1cc(OC(=O)C2CCCOC2)cnn1 + nitric acid (O[N+](=O)[O-]) = CC(=O)Nc1nncc(OC(=O)C2CCCOC2)c1[N+](=O)[O-] + water (O) | -18.6 | -15.9 |
| CC(=O)Nc1cc(OC(=O)C2CCCOC2)cnn1 + water (O) = acetic acid (CC(=O)O) + Nc1cc(OC(=O)C2CCCOC2)cnn1 | 1.9 | 0.3 |
| CC(=O)Nc1cc(OC(=O)C2CCCOC2)cnn1 + chlorine (ClCl) = CC(=O)Nc1cc(OC(=O)C2CCC(Cl)OC2)cnn1 + hydrogen chloride (Cl) | -33.5 | -32.6 |